## Calculated conformers (isolated molecules, atoms numbered as in the SMILES, hydrogens last, machine-learned potential, ±0.4 kJ/mol)

### C=C[C@@H]1CCC[C@@]2(NC(C)=O)SCCC[C@@H]12

conformer  shape                                                                                                                                                                                           ΔE (kJ/mol)
1          C1-C2-C3-C4 -112°; C6-C7-N8-C9 -62°; C7-N8-C9-C10 170°; C2 on C3 equatorial; N8 on C7 equatorial; S12 on C7 axial; C15 on C16 equatorial; C6 on C7 equatorial; N8 on C7 axial; C3 on C16 axial  0.00
2          C1-C2-C3-C4 15°; C6-C7-N8-C9 -64°; C7-N8-C9-C10 172°; C2 on C3 equatorial; N8 on C7 equatorial; S12 on C7 axial; C15 on C16 equatorial; C6 on C7 equatorial; N8 on C7 axial; C3 on C16 axial    6.82
3          C1-C2-C3-C4 -112°; C6-C7-N8-C9 55°; C7-N8-C9-C10 175°; C2 on C3 equatorial; N8 on C7 equatorial; S12 on C7 axial; C15 on C16 equatorial; C6 on C7 equatorial; N8 on C7 axial; C3 on C16 axial   12.79
4          C1-C2-C3-C4 -146°; C6-C7-N8-C9 50°; C7-N8-C9-C10 170°; C2 on C3 axial; N8 on C7 axial; S12 on C7 equatorial; C15 on C16 axial; C6 on C7 axial; N8 on C7 equatorial; C3 on C16 equatorial        22.89
5          C1-C2-C3-C4 15°; C6-C7-N8-C9 60°; C7-N8-C9-C10 -4°; C2 on C3 equatorial; N8 on C7 equatorial; S12 on C7 axial; C15 on C16 equatorial; C6 on C7 equatorial; N8 on C7 axial; C3 on C16 axial      24.80

### C=C[C@@H]1CCC[C@@]2(NC(C)=O)SCCC[C@H]12

conformer  shape                                                                                                                                                                                            ΔE (kJ/mol)
1          C1-C2-C3-C4 -139°; C6-C7-N8-C9 53°; C7-N8-C9-C10 173°; C2 on C3 axial; N8 on C7 axial; S12 on C7 equatorial; C15 on C16 equatorial; C6 on C7 equatorial; N8 on C7 axial; C3 on C16 equatorial    0.00
2          C1-C2-C3-C4 1°; C6-C7-N8-C9 49°; C7-N8-C9-C10 -173°; C2 on C3 axial; N8 on C7 axial; S12 on C7 equatorial; C15 on C16 equatorial; C6 on C7 equatorial; N8 on C7 axial; C3 on C16 equatorial      3.85
3          C1-C2-C3-C4 -130°; C6-C7-N8-C9 60°; C7-N8-C9-C10 -11°; C2 on C3 axial; N8 on C7 axial; S12 on C7 equatorial; C15 on C16 equatorial; C6 on C7 equatorial; N8 on C7 axial; C3 on C16 equatorial    6.46
4          C1-C2-C3-C4 -136°; C6-C7-N8-C9 65°; C7-N8-C9-C10 4°; C2 on C3 axial; N8 on C7 axial; S12 on C7 equatorial; C15 on C16 equatorial; C6 on C7 equatorial; N8 on C7 axial; C3 on C16 equatorial      11.07
5          C1-C2-C3-C4 -130°; C6-C7-N8-C9 167°; C7-N8-C9-C10 -169°; C2 on C3 axial; N8 on C7 axial; S12 on C7 equatorial; C15 on C16 equatorial; C6 on C7 equatorial; N8 on C7 axial; C3 on C16 equatorial  16.23

### C=C[C@@H]1CCC[C@]2(NC(C)=O)SCCC[C@@H]12

conformer  shape                                                                                                                                                                                                 ΔE (kJ/mol)
1          C1-C2-C3-C4 -113°; C6-C7-N8-C9 -50°; C7-N8-C9-C10 -175°; C2 on C3 equatorial; N8 on C7 axial; S12 on C7 equatorial; C15 on C16 equatorial; C6 on C7 equatorial; N8 on C7 axial; C3 on C16 equatorial  0.00
2          C1-C2-C3-C4 97°; C6-C7-N8-C9 -50°; C7-N8-C9-C10 -177°; C2 on C3 equatorial; N8 on C7 axial; S12 on C7 equatorial; C15 on C16 equatorial; C6 on C7 equatorial; N8 on C7 axial; C3 on C16 equatorial    8.23
3          C1-C2-C3-C4 -114°; C6-C7-N8-C9 101°; C7-N8-C9-C10 -178°; C2 on C3 equatorial; N8 on C7 axial; S12 on C7 equatorial; C15 on C16 equatorial; C6 on C7 equatorial; N8 on C7 axial; C3 on C16 equatorial  10.40
4          C1-C2-C3-C4 17°; C6-C7-N8-C9 -60°; C7-N8-C9-C10 10°; C2 on C3 equatorial; N8 on C7 axial; S12 on C7 equatorial; C15 on C16 equatorial; C6 on C7 equatorial; N8 on C7 axial; C3 on C16 equatorial      11.77
5          C1-C2-C3-C4 97°; C6-C7-N8-C9 -59°; C7-N8-C9-C10 7°; C2 on C3 equatorial; N8 on C7 axial; S12 on C7 equatorial; C15 on C16 equatorial; C6 on C7 equatorial; N8 on C7 axial; C3 on C16 equatorial       13.42

### CC(=O)NCC(=O)CC1CCC1

conformer  shape                                                                                       ΔE (kJ/mol)
1          C1-C2-N4-C5 -180°; C2-N4-C5-C6 179°; N4-C5-C6-O7 -1°; C5-C6-C8-C9 -177°; C6-C8-C9-C10 174°  0.00
2          C1-C2-N4-C5 -179°; C2-N4-C5-C6 172°; N4-C5-C6-O7 3°; C5-C6-C8-C9 78°; C6-C8-C9-C10 165°     1.59
3          C1-C2-N4-C5 -176°; C2-N4-C5-C6 167°; N4-C5-C6-O7 3°; C5-C6-C8-C9 78°; C6-C8-C9-C10 166°     1.72
4          C1-C2-N4-C5 -169°; C2-N4-C5-C6 71°; N4-C5-C6-O7 23°; C5-C6-C8-C9 83°; C6-C8-C9-C10 169°     3.92
5          C1-C2-N4-C5 -180°; C2-N4-C5-C6 -179°; N4-C5-C6-O7 -1°; C5-C6-C8-C9 180°; C6-C8-C9-C10 -55°  6.55